**Conformers, calculated (gas phase, atoms numbered as in the SMILES, hydrogens last, from a machine-learned potential, ±0.4 kJ/mol)**

CO/C=C/C=C/C=C/CCl:

conformer: shape | energy above the lowest (kJ/mol)
1: C1-O2-C3-C4 0°; C3-C4-C5-C6 -179°; C5-C6-C7-C8 -179°; C7-C8-C9-Cl10 117° | 0.0
2: C1-O2-C3-C4 173°; C3-C4-C5-C6 179°; C5-C6-C7-C8 180°; C7-C8-C9-Cl10 115° | 8.0
3: C1-O2-C3-C4 172°; C3-C4-C5-C6 179°; C5-C6-C7-C8 179°; C7-C8-C9-Cl10 0° | 12.1
4: C1-O2-C3-C4 -1°; C3-C4-C5-C6 -180°; C5-C6-C7-C8 28°; C7-C8-C9-Cl10 -118° | 13.1
5: C1-O2-C3-C4 -2°; C3-C4-C5-C6 -32°; C5-C6-C7-C8 180°; C7-C8-C9-Cl10 -117° | 13.4

CC(=O)[C@@H]1CCC[C@@H](S)O1:

1: C1-C2-C4-C5 168°; C7-C8-S9-H22 55°; C2 on C4 axial; S9 on C8 equatorial | 0.0
2: C1-C2-C4-C5 158°; C7-C8-S9-H22 -172° | 4.7
3: C1-C2-C4-C5 -56°; C7-C8-S9-H22 -170°; C2 on C4 axial; S9 on C8 equatorial | 5.3
4: C1-C2-C4-C5 107°; C7-C8-S9-H22 -172° | 6.8
5: C1-C2-C4-C5 -80°; C7-C8-S9-H22 53°; C2 on C4 axial; S9 on C8 equatorial | 7.6

COC(=O)c1cc(-c2ccccc2)n[nH]1:

1: C1-O2-C3-O4 0°; O2-C3-C5-C6 0°; C6-C7-C8-C9 178° | 0.0
2: C1-O2-C3-O4 0°; O2-C3-C5-C6 -180°; C6-C7-C8-C9 -176° | 3.7